Conformers, computed (gas phase, atoms numbered as in the SMILES, hydrogens last, ±0.004 eV):

CS[C@@H]1NCC[C@@H](CC(=O)[C@H]2CCC[C@@H]3SCC[C@H]32)C[C@@H]1F:

conformer	shape	ΔE (eV)
1	C1-S2-C3-N4 -60°; C6-C7-C8-C9 60°; C7-C8-C9-O10 7°; C8-C9-C11-C12 97°; C9 on C11 axial; S16 on C15 equatorial; C18 on C19 equatorial	0.000
2	C1-S2-C3-N4 -65°; C6-C7-C8-C9 -164°; C7-C8-C9-O10 61°; C8-C9-C11-C12 152°; C9 on C11 axial; S16 on C15 equatorial; C18 on C19 equatorial	0.099
3	C1-S2-C3-N4 -64°; C6-C7-C8-C9 -62°; C7-C8-C9-O10 -24°; C8-C9-C11-C12 60°; C9 on C11 axial; S16 on C15 equatorial; C18 on C19 equatorial	0.111
4	C1-S2-C3-N4 -66°; C6-C7-C8-C9 70°; C7-C8-C9-O10 -2°; C8-C9-C11-C12 133°	0.201
5	C1-S2-C3-N4 -67°; C6-C7-C8-C9 -68°; C7-C8-C9-O10 -24°; C8-C9-C11-C12 63°; C9 on C11 axial; S16 on C15 equatorial; C18 on C19 equatorial	0.210

CC(=O)N[C@@H]1C[C@@H](S(C)(=O)=O)CC[C@@H]1C#N:

conformer	shape	ΔE (eV)
1	C1-C2-N4-C5 -168°; C2-N4-C5-C6 -70°; C6-C7-S8-C9 -62°; N4 on C5 axial; S8 on C7 equatorial; C15 on C14 equatorial	0.000
2	C1-C2-N4-C5 -169°; C2-N4-C5-C6 -80°; C6-C7-S8-C9 -174°; N4 on C5 axial; S8 on C7 equatorial; C15 on C14 equatorial	0.074
3	C1-C2-N4-C5 -169°; C2-N4-C5-C6 -80°; C6-C7-S8-C9 58°; N4 on C5 axial; S8 on C7 equatorial; C15 on C14 equatorial	0.085
4	C1-C2-N4-C5 -169°; C2-N4-C5-C6 -80°; C6-C7-S8-C9 61°; N4 on C5 axial; S8 on C7 equatorial; C15 on C14 equatorial	0.087

CC(=O)N[C@@H]1C[C@H](S(C)(=O)=O)CC[C@@H]1C#N:

conformer	shape	ΔE (eV)
1	C1-C2-N4-C5 -176°; C2-N4-C5-C6 -163°; C6-C7-S8-C9 -68°; N4 on C5 equatorial; S8 on C7 equatorial; C15 on C14 axial	0.000
2	C1-C2-N4-C5 -176°; C2-N4-C5-C6 -163°; C6-C7-S8-C9 -66°; N4 on C5 equatorial; S8 on C7 equatorial; C15 on C14 axial	0.006
3	C1-C2-N4-C5 -174°; C2-N4-C5-C6 -163°; C6-C7-S8-C9 174°; N4 on C5 equatorial; S8 on C7 equatorial; C15 on C14 axial	0.022
4	C1-C2-N4-C5 173°; C2-N4-C5-C6 -79°; C6-C7-S8-C9 63°; N4 on C5 equatorial; S8 on C7 equatorial; C15 on C14 axial	0.036
5	C1-C2-N4-C5 176°; C2-N4-C5-C6 -79°; C6-C7-S8-C9 45°; N4 on C5 axial; S8 on C7 axial; C15 on C14 equatorial; hydrogen bond N4-H···O10 2.09 Å	0.113

CC(=O)N[C@@H]1C[C@H](S(C)(=O)=O)CC[C@H]1C#N:

conformer	shape	ΔE (eV)
1	C1-C2-N4-C5 174°; C2-N4-C5-C6 66°; C6-C7-S8-C9 -62°; N4 on C5 equatorial; S8 on C7 equatorial; C15 on C14 equatorial	0.000
2	C1-C2-N4-C5 177°; C2-N4-C5-C6 -88°; C6-C7-S8-C9 173°; N4 on C5 equatorial; S8 on C7 equatorial; C15 on C14 equatorial	0.072
3	C1-C2-N4-C5 -172°; C2-N4-C5-C6 -83°; C6-C7-S8-C9 -59°; N4 on C5 equatorial; S8 on C7 equatorial; C15 on C14 equatorial	0.109
4	C1-C2-N4-C5 175°; C2-N4-C5-C6 -164°; C6-C7-S8-C9 67°; hydrogen bond N4-H···O10 1.94 Å	0.123
5	C1-C2-N4-C5 2°; C2-N4-C5-C6 -131°; C6-C7-S8-C9 64°; N4 on C5 equatorial; S8 on C7 equatorial; C15 on C14 equatorial	0.179